Relaxed molecules, computed positions (Å). Atoms in the order of the SMILES, hydrogens last

# COCCOCS(C)(=O)=O

Angles: C1–O2–C3 112°, O2–C3–C4 109°, C3–C4–O5 112°, C4–O5–C6 115°, O5–C6–S7 112°, C6–S7–C8 103°, C6–S7–O9 107°, C6–S7–O10 108°, C8–S7–O9 109°, C8–S7–O10 108°, O9–S7–O10 120°

atom x y z
C1 3.067 -1.775 0.053
O2 1.773 -1.257 -0.159
C3 1.784 -0.182 -1.072
C4 0.384 0.351 -1.220
O5 -0.052 1.017 -0.034
C6 -0.663 0.193 0.911
S7 -2.432 0.059 0.631
C8 -2.980 1.733 0.734
O9 -2.973 -0.679 1.736
O10 -2.647 -0.392 -0.715
H11 3.500 -2.142 -0.883
H12 2.976 -2.601 0.752
H13 3.731 -1.015 0.474
H14 2.449 0.611 -0.715
H15 2.146 -0.519 -2.052
H16 0.365 1.101 -2.008
H17 -0.310 -0.446 -1.484
H18 -0.288 -0.831 0.912
H19 -0.536 0.633 1.899
H20 -4.040 1.716 0.489
H21 -2.827 2.097 1.745
H22 -2.427 2.322 0.007

# C#CCC1=CCC[C@H]1c1ccc(F)cc1

Angles: C1–C2–C3 179°, C2–C3–C4 114°, C3–C4–C5 128°, C3–C4–C8 120°, C5–C4–C8 112°, C4–C5–C6 112°, C5–C6–C7 103°, C6–C7–C8 105°, C4–C8–C7 102°, C4–C8–C9 114°, C7–C8–C9 114°, C8–C9–C10 121°, C8–C9–C15 120°, C10–C9–C15 118°, C9–C10–C11 121°, C10–C11–C12 118°, C11–C12–F13 119°, C11–C12–C14 122°, F13–C12–C14 119°, C12–C14–C15 119°, C9–C15–C14 121°

atom x y z
C1 -3.088 2.656 2.022
C2 -2.431 2.036 1.225
C3 -1.624 1.287 0.266
C4 -0.162 1.245 0.602
C5 0.458 1.815 1.638
C6 1.948 1.628 1.572
C7 2.105 0.514 0.523
C8 0.822 0.572 -0.335
C9 0.371 -0.768 -0.857
C10 0.344 -1.037 -2.223
C11 -0.077 -2.271 -2.710
C12 -0.474 -3.234 -1.804
F13 -0.887 -4.428 -2.260
C14 -0.465 -3.008 -0.438
C15 -0.040 -1.771 0.026
H16 -3.675 3.200 2.719
H17 -1.747 1.725 -0.729
H18 -2.009 0.267 0.188
H19 -0.044 2.395 2.400
H20 2.429 2.555 1.249
H21 2.391 1.360 2.532
H22 2.138 -0.453 1.027
H23 3.008 0.606 -0.076
H24 0.978 1.229 -1.199
H25 0.654 -0.271 -2.921
H26 -0.101 -2.487 -3.767
H27 -0.789 -3.788 0.237
H28 -0.035 -1.575 1.092

# C[S@](=O)[C@H](O)[C@@H](O)CS

Angles: C1–S2–O3 106°, C1–S2–C4 97°, O3–S2–C4 106°, S2–C4–O5 109°, S2–C4–C6 109°, O5–C4–C6 110°, C4–C6–O7 108°, C4–C6–C8 111°, O7–C6–C8 107°, C6–C8–S9 113°

atom x y z
C1 1.560 1.527 1.263
S2 1.830 -0.227 0.990
O3 2.508 -0.349 -0.341
C4 0.069 -0.685 0.710
O5 -0.075 -2.058 0.910
C6 -0.334 -0.307 -0.720
O7 0.258 -1.233 -1.611
C8 -1.838 -0.393 -0.915
S9 -2.749 0.873 0.003
H10 1.033 1.965 0.419
H11 0.999 1.658 2.187
H12 2.546 1.976 1.359
H13 -0.519 -0.155 1.459
H14 0.133 -2.470 0.059
H15 0.001 0.709 -0.949
H16 1.214 -1.065 -1.550
H17 -2.205 -1.351 -0.548
H18 -2.065 -0.327 -1.975
H19 -2.366 1.911 -0.750